# Reaction enthalpies from bond strengths (calculated, gas phase, 298.15 K, bond dissociation enthalpies in kcal/mol, machine-learned potential, ±0.6 kcal/mol)

O=S(=O)(NCCl)c1cccc(Br)c1 + hydrogen ([H][H]) -> chloromethane (CCl) + NS(=O)(=O)c1cccc(Br)c1
Broken: C-N in O=S(=O)(NCCl)c1cccc(Br)c1 88.9, H-H in hydrogen ([H][H]) 104.1
Formed: C-H in chloromethane (CCl) 99.1, N-H in NS(=O)(=O)c1cccc(Br)c1 106.2
ΔH = 193.0 - 205.3 = -12.3 kcal/mol

COC(=O)C(O)CC(C)=O + ammonia (N) -> CC(=O)CN + COC(=O)CO
Broken: C-C in COC(=O)C(O)CC(C)=O 71.0, N-H in ammonia (N) 107.2
Formed: C-N in CC(=O)CN 80.7, C-H in COC(=O)CO 84.8
ΔH = 178.2 - 165.5 = 12.7 kcal/mol

O=CN(CBr)COC(F)(F)F + ammonia (N) -> NOC(F)(F)F + CN(C=O)CBr
Broken: O-C in O=CN(CBr)COC(F)(F)F 93.2, N-H in ammonia (N) 107.2
Formed: O-N in NOC(F)(F)F 66.6, C-H in CN(C=O)CBr 95.6
ΔH = 200.4 - 162.2 = 38.2 kcal/mol

CC(CC[N+](=O)[O-])C(F)(F)F + hydrogen peroxide (OO) -> OC(F)(F)F + CC(O)CC[N+](=O)[O-]
Broken: C-C in CC(CC[N+](=O)[O-])C(F)(F)F 99.0, O-O in hydrogen peroxide (OO) 50.1
Formed: C-O in OC(F)(F)F 114.6, C-O in CC(O)CC[N+](=O)[O-] 96.5
ΔH = 149.1 - 211.1 = -62.0 kcal/mol